Computed conformers (isolated molecules, atoms numbered as in the SMILES, hydrogens last, ±0.004 eV)

**CNN[C@@H]1C[C@@H](C(N)=O)CC[C@H]1NCc1cccnc1**

conformer: shape, ΔE (eV)
- 1: C1-N2-N3-C4 166°; N2-N3-C4-C5 -74°; C5-C6-C7-N8 -163°; C6-C7-N8-H30 180°; C11-C12-N13-C14 72°; N3 on C4 equatorial; C7 on C6 axial; N13 on C12 equatorial, 0.000
- 2: C1-N2-N3-C4 157°; N2-N3-C4-C5 -73°; C5-C6-C7-N8 -33°; C6-C7-N8-H30 178°; C11-C12-N13-C14 -138°; N3 on C4 equatorial; C7 on C6 axial; N13 on C12 equatorial, 0.010
- 3: C1-N2-N3-C4 163°; N2-N3-C4-C5 -161°; C5-C6-C7-N8 -173°; C6-C7-N8-H30 -1°; C11-C12-N13-C14 72°; N3 on C4 equatorial; C7 on C6 axial; N13 on C12 equatorial, 0.037
- 4: C1-N2-N3-C4 160°; N2-N3-C4-C5 -73°; C5-C6-C7-N8 -33°; C6-C7-N8-H30 16°; C11-C12-N13-C14 -139°; N3 on C4 equatorial; C7 on C6 axial; N13 on C12 equatorial, 0.039
- 5: C1-N2-N3-C4 -91°; N2-N3-C4-C5 -71°; C5-C6-C7-N8 -73°; C6-C7-N8-H30 11°; C11-C12-N13-C14 -66°; hydrogen bond N3-H···N13 2.25 Å, 0.152

**CNN[C@@H]1C[C@H](C(N)=O)CC[C@@H]1NCc1cccnc1**

- 1: C1-N2-N3-C4 159°; N2-N3-C4-C5 -169°; C5-C6-C7-N8 -2°; C6-C7-N8-H30 175°; C11-C12-N13-C14 93°; N3 on C4 equatorial; C7 on C6 equatorial; N13 on C12 axial, 0.000
- 2: C1-N2-N3-C4 -168°; N2-N3-C4-C5 -151°; C5-C6-C7-N8 -148°; C6-C7-N8-H30 18°; C11-C12-N13-C14 166°; N3 on C4 axial; C7 on C6 axial; N13 on C12 equatorial; hydrogen bond N3-H···O9 2.25 Å, 0.056
- 3: C1-N2-N3-C4 161°; N2-N3-C4-C5 -171°; C5-C6-C7-N8 130°; C6-C7-N8-H30 -9°; C11-C12-N13-C14 102°; N3 on C4 equatorial; C7 on C6 equatorial; N13 on C12 axial, 0.087
- 4: C1-N2-N3-C4 163°; N2-N3-C4-C5 -73°; C5-C6-C7-N8 106°; C6-C7-N8-H30 -173°; C11-C12-N13-C14 175°; N3 on C4 equatorial; C7 on C6 equatorial; N13 on C12 axial, 0.119
- 5: C1-N2-N3-C4 -163°; N2-N3-C4-C5 -155°; C5-C6-C7-N8 48°; C6-C7-N8-H30 165°; C11-C12-N13-C14 171°; N3 on C4 axial; C7 on C6 axial; N13 on C12 equatorial, 0.157